## Conformers, calculated (isolated molecules, atoms numbered as in the SMILES, hydrogens last, ±0.1 kcal/mol)

### CNC(=O)c1c(Cl)cccc1CC(=O)c1cc(N)ncn1

conformer: shape | relative energy (kcal/mol)
1: C1-N2-C3-O4 -1°; N2-C3-C5-C6 100°; C10-C11-C12-C13 -94°; C11-C12-C13-O14 -13°; C12-C13-C15-C16 178°; hydrogen bond N2-H···O14 2.25 Å | 0.00
2: C1-N2-C3-O4 0°; N2-C3-C5-C6 99°; C10-C11-C12-C13 -95°; C11-C12-C13-O14 -9°; C12-C13-C15-C16 178° | 0.03
3: C1-N2-C3-O4 -9°; N2-C3-C5-C6 -61°; C10-C11-C12-C13 -97°; C11-C12-C13-O14 36°; C12-C13-C15-C16 172° | 0.07
4: C1-N2-C3-O4 -9°; N2-C3-C5-C6 -59°; C10-C11-C12-C13 -98°; C11-C12-C13-O14 35°; C12-C13-C15-C16 169° | 0.18
5: C1-N2-C3-O4 -4°; N2-C3-C5-C6 112°; C10-C11-C12-C13 -79°; C11-C12-C13-O14 -75°; C12-C13-C15-C16 176°; hydrogen bond N2-H···O14 2.08 Å | 0.19

### CNC(=O)c1c(Cl)cccc1CO

1: C1-N2-C3-O4 8°; N2-C3-C5-C6 60°; C10-C11-C12-O13 98°; C11-C12-O13-H23 67°; hydrogen bond O13-H···O4 1.95 Å | 0.00
2: C1-N2-C3-O4 178°; N2-C3-C5-C6 -70°; C10-C11-C12-O13 -98°; C11-C12-O13-H23 -65°; hydrogen bond O13-H···O4 1.98 Å | 2.24
3: C1-N2-C3-O4 -3°; N2-C3-C5-C6 -53°; C10-C11-C12-O13 135°; C11-C12-O13-H23 86°; hydrogen bond O13-H···O4 2.05 Å | 2.61
4: C1-N2-C3-O4 10°; N2-C3-C5-C6 62°; C10-C11-C12-O13 -14°; C11-C12-O13-H23 172° | 3.71

### CNC(=O)c1cc(B(O)O)nnc1NC(=O)[C@H]1CCC[C@]1(O)NC

1: C1-N2-C3-O4 11°; N2-C3-C5-C6 -51°; C6-C7-B8-O9 2°; C7-B8-O9-H30 -180°; C7-B8-O10-H31 0°; hydrogen bond O10-H···N11 2.27 Å; hydrogen bond O22-H···O4 1.94 Å | 0.00
2: C1-N2-C3-O4 -1°; N2-C3-C5-C6 30°; C6-C7-B8-O9 -1°; C7-B8-O9-H30 180°; C7-B8-O10-H31 0°; hydrogen bond O10-H···N11 2.26 Å; hydrogen bond N14-H···O4 1.91 Å; hydrogen bond O22-H···O16 2.03 Å | 4.99
3: C1-N2-C3-O4 13°; N2-C3-C5-C6 -53°; C6-C7-B8-O9 2°; C7-B8-O9-H30 -180°; C7-B8-O10-H31 0°; hydrogen bond O10-H···N11 2.25 Å; hydrogen bond N14-H···O22 1.86 Å | 5.10
4: C1-N2-C3-O4 2°; N2-C3-C5-C6 -27°; C6-C7-B8-O9 0°; C7-B8-O9-H30 -180°; C7-B8-O10-H31 0°; hydrogen bond O10-H···N11 2.27 Å; hydrogen bond N14-H···O4 1.88 Å; hydrogen bond O22-H···O16 2.00 Å | 5.13
5: C1-N2-C3-O4 -13°; N2-C3-C5-C6 53°; C6-C7-B8-O9 178°; C7-B8-O9-H30 0°; C7-B8-O10-H31 180°; hydrogen bond O9-H···N11 2.26 Å | 8.19

### CNC(=O)c1cc(B(O)O)nnc1NC(=O)[C@H]1CCC[C@@]1(O)NC

1: C1-N2-C3-O4 11°; N2-C3-C5-C6 -50°; C6-C7-B8-O9 -178°; C7-B8-O9-H30 0°; C7-B8-O10-H31 -180°; hydrogen bond O9-H···N11 2.27 Å; hydrogen bond N23-H···O4 2.14 Å | 0.00
2: C1-N2-C3-O4 1°; N2-C3-C5-C6 -26°; C6-C7-B8-O9 -179°; C7-B8-O9-H30 0°; C7-B8-O10-H31 180°; hydrogen bond O9-H···N11 2.27 Å; hydrogen bond N14-H···O4 1.88 Å; hydrogen bond O22-H···O16 2.16 Å | 3.33
3: C1-N2-C3-O4 10°; N2-C3-C5-C6 -81°; C6-C7-B8-O9 -178°; C7-B8-O9-H30 0°; C7-B8-O10-H31 -180°; hydrogen bond N2-H···O16 2.27 Å; hydrogen bond O9-H···N11 2.25 Å | 4.06
4: C1-N2-C3-O4 10°; N2-C3-C5-C6 -147°; C6-C7-B8-O9 -4°; C7-B8-O9-H30 -1°; C7-B8-O10-H31 0°; hydrogen bond O10-H···N11 2.22 Å | 6.70
5: C1-N2-C3-O4 10°; N2-C3-C5-C6 -80°; C6-C7-B8-O9 1°; C7-B8-O9-H30 -180°; C7-B8-O10-H31 180°; hydrogen bond N2-H···O16 2.29 Å | 11.94

### CNC(=O)c1cc(S(N)(=O)=O)c[nH]1

1: C1-N2-C3-O4 2°; N2-C3-C5-C6 -1°; C6-C7-S8-N9 -72°; C7-S8-N9-H19 136° | 0.00
2: C1-N2-C3-O4 -3°; N2-C3-C5-C6 4°; C6-C7-S8-N9 83°; C7-S8-N9-H19 64° | 0.16
3: C1-N2-C3-O4 3°; N2-C3-C5-C6 -1°; C6-C7-S8-N9 178°; C7-S8-N9-H19 119° | 1.28
4: C1-N2-C3-O4 179°; N2-C3-C5-C6 -1°; C6-C7-S8-N9 -76°; C7-S8-N9-H19 133° | 2.92

### CNC(=O)c1ccc(/N=C/c2cnnc(NC(C)=O)n2)c(F)n1

1: C1-N2-C3-O4 2°; N2-C3-C5-C6 -180°; C7-C8-N9-C10 145°; N9-C10-C11-C12 -1°; N14-C15-N16-C17 -2° | 0.00
2: C1-N2-C3-O4 -1°; N2-C3-C5-C6 -179°; C7-C8-N9-C10 -145°; N9-C10-C11-C12 2°; N14-C15-N16-C17 -179° | 0.22
3: C1-N2-C3-O4 1°; N2-C3-C5-C6 -178°; C7-C8-N9-C10 -142°; N9-C10-C11-C12 5°; N14-C15-N16-C17 -178° | 0.28
4: C1-N2-C3-O4 1°; N2-C3-C5-C6 -179°; C7-C8-N9-C10 -43°; N9-C10-C11-C12 1°; N14-C15-N16-C17 -179° | 0.54